Geometry, computed (isolated molecules, Å, at the energy minimum):

CC(C)(C)CSCC1CC1, C9H18S

Rotational constants (GHz): 1.833, 0.654, 0.565

28
CC(C)(C)CSCC1CC1
C 0.6108 0.6694 -1.6436
H 0.5239 1.6869 0.9781
C 0.6168 0.9942 1.8157
H -0.3486 1.1051 -1.3573
H -2.1715 2.0551 3.5917
H 0.3632 -2.2782 0.1532
H 2.7682 -0.9906 -1.2075
H -2.8138 0.2899 1.9077
H 2.1948 -1.1648 -2.8707
C -0.4745 -1.4800 -2.2830
H -1.2510 2.9403 2.2940
H -1.4564 -1.0750 -2.0318
H -0.5049 -2.5605 -2.1341
H 0.7818 0.8988 -2.6962
S 1.4445 -0.5289 1.2863
C 0.3138 -1.1942 0.0356
H 1.9903 -2.4920 -1.7239
C -0.7182 0.7946 2.4753
H -0.7289 0.0521 3.2616
C 1.9758 -1.4058 -1.8297
H -0.6973 -0.8893 0.3055
H -0.2913 -1.2903 -3.3414
H -1.8833 1.1937 0.6298
H 1.3988 1.1476 -1.0618
H 1.3261 1.4298 2.5214
C -1.6036 1.9934 2.6765
C -1.9831 0.9388 1.6753
C 0.6176 -0.8401 -1.4267

CC(C)(C)CSCCN, C7H17NS

Rotational constants (GHz): 2.649, 0.660, 0.637

26
CC(C)(C)CSCCN
C 1.8613 1.6270 1.1746
H 2.8685 1.9654 0.9288
H -0.1992 -0.0732 1.1424
H -0.1203 -2.0279 -0.5634
H 1.9431 0.8444 1.9306
H -1.5607 -2.2417 -1.5655
C -1.9708 -2.2502 0.5358
H -1.7927 -3.3203 0.6588
H 2.0279 -0.8706 0.0776
N -3.3938 -2.0449 0.2999
H -3.5636 -1.0576 0.1488
H 1.3202 2.4674 1.6121
S -1.3196 0.0123 -0.9629
H 2.0616 2.5639 -1.3899
H 0.5515 1.8864 -2.0088
H -0.7858 1.5380 0.7662
H 1.4380 -0.4594 -1.5423
C 1.0628 2.2278 -1.1091
C -1.1735 -1.7697 -0.6629
H 2.9354 0.2522 -0.9362
H 0.5178 3.0846 -0.7089
C -0.2593 0.6771 0.3516
C 1.1502 1.1095 -0.0751
H -1.5977 -1.7557 1.4415
H -3.9324 -2.3192 1.1097
C 1.9312 -0.0655 -0.6535

CC(C)(C)CSCCO, C7H16OS

Rotational constants (GHz): 2.654, 0.664, 0.642

25
CC(C)(C)CSCCO
H -3.6208 1.7795 -0.3384
C -3.1037 0.8269 -0.2278
H 1.3965 0.4986 2.3317
H -0.2210 -1.6672 0.9108
H -2.7744 0.7459 0.8136
H -1.1988 1.5871 -0.9258
C -0.1403 -0.6888 0.4353
C -1.9054 0.7916 -1.1600
H 2.5650 1.3136 -0.4127
C 2.0867 -1.3696 -0.4901
C 1.5083 1.0524 -0.3494
H 1.8008 -1.2191 2.2344
H 3.1458 -1.1190 -0.5582
H -2.2405 0.9195 -2.1888
H 1.0037 1.8333 0.2232
H 1.6877 -1.4418 -1.5014
H -0.6648 0.0235 1.0752
O -4.0433 -0.1782 -0.5377
S -1.0545 -0.8076 -1.1287
H 2.9701 -0.0051 1.7104
H 1.1016 1.0438 -1.3609
H 2.0009 -2.3486 -0.0162
H -3.5503 -1.0047 -0.5873
C 1.9090 -0.2561 1.7333
C 1.3419 -0.3096 0.3156

CC(C)(C)CSCOC(F)(F)F, C7H13F3OS

Rotational constants (GHz): 1.446, 0.406, 0.368

25
CC(C)(C)CSCOC(F)(F)F
C -1.0158 -1.3091 -0.1091
C 0.4757 -1.2921 -0.4276
H 0.2084 -1.2883 -2.5812
C -0.8635 2.1215 -0.4052
C 1.0446 0.1298 -0.3532
S 0.3235 1.3525 -1.4833
H 0.9562 0.5348 0.6564
H 2.2978 -2.1192 0.4202
F -2.0758 3.5910 1.5490
H 0.8830 -3.1604 0.5880
H 2.1079 0.1062 -0.5953
C 1.2240 -2.1250 0.6126
H -1.5813 -0.7498 -0.8551
F -0.1777 3.8413 2.5436
H -1.2131 -0.8828 0.8767
H -1.3870 -2.3343 -0.1101
C -0.8663 3.0518 1.7424
H -1.4682 2.7879 -1.0160
F -1.0696 1.8873 2.3789
H -1.4950 1.3808 0.0777
H 1.0565 -1.7373 1.6186
H 0.3279 -2.8981 -1.8665
C 0.7119 -1.8788 -1.8157
H 1.7775 -1.9075 -2.0496
O -0.1817 2.8978 0.6039

CC(C)(C)CSCS(C)(=O)=O, C7H16O2S2

Rotational constants (GHz): 1.700, 0.432, 0.409

27
CC(C)(C)CSCS(C)(=O)=O
H 0.8532 1.7663 -4.1253
S 0.1921 2.3315 -1.9362
H 0.4179 -2.9714 2.2618
C -0.7362 -0.5445 0.0780
H -1.0732 0.4880 0.1600
O -1.0688 2.3558 -1.2506
H -0.7656 -3.1497 0.9644
C -1.4088 -0.9259 2.4099
H -2.2958 -1.4596 2.0658
H 1.4021 1.3558 -0.2222
H 1.2493 -0.6818 2.9200
C 0.0985 -2.5727 1.2984
H -0.6052 0.8590 -3.5924
H -1.6704 0.1258 2.5316
C 0.9600 -0.3194 1.9330
H -1.5871 -1.1333 -0.2683
H 0.9082 -2.7236 0.5842
C 1.1896 1.0227 -1.2376
O 1.0142 3.5066 -1.9573
S 0.4622 -0.6160 -1.2862
H 2.1215 0.9993 -1.8003
H -0.7283 2.5889 -4.0318
H 0.7381 0.7460 2.0204
H 1.8144 -0.4485 1.2674
H -1.1342 -1.3235 3.3876
C -0.0959 1.8176 -3.5991
C -0.2521 -1.0935 1.4248

CC(C)(C)CSCc1ccc(Cl)cc1, C12H17ClS

Rotational constants (GHz): 1.046, 0.245, 0.223

31
CC(C)(C)CSCc1ccc(Cl)cc1
H 1.3100 -0.8870 2.3003
H 0.4251 0.4783 0.4684
H -0.3046 1.6238 1.5807
H -2.0264 0.3863 -2.3693
C 0.0988 0.3697 -2.0903
H -0.2632 -2.0257 0.6576
H 2.0281 2.8388 -3.4206
C -1.2972 0.1074 -1.6081
C -1.0957 -1.7344 1.3015
H 0.6849 0.3205 3.4284
C 2.6981 0.8557 -2.9599
H -1.4306 -0.9505 -1.3913
H -0.2787 2.4137 -2.6205
H 0.8027 -1.6066 -1.6498
H -2.1919 -0.8244 3.6269
C 1.7502 1.8717 -3.0289
H 0.2770 -1.3834 3.6445
C 0.4592 1.6230 -2.5892
S -1.7795 1.1108 -0.1706
H 3.1187 -1.1717 -2.4173
C -0.7955 -0.4256 2.0246
H -1.7812 0.8831 3.4439
H -1.9955 -1.6431 0.6929
C -0.4861 0.6996 1.0287
Cl 4.3136 1.1622 -3.5017
C 0.4441 -0.6034 2.9006
C -1.9848 -0.0398 2.8984
C 1.0664 -0.6291 -2.0328
H -1.2573 -2.5347 2.0245
C 2.3695 -0.3955 -2.4642
H -2.8784 0.1104 2.2928